# Computed reaction thermochemistry (gas phase, 298.15 K, ±0.8 kcal/mol)

reaction	ΔH (kcal/mol)	ΔG (kcal/mol)
CC(=O)Nc1cccc(NCC(N)=O)c1 + water, O → acetic acid, CC(=O)O + NC(=O)CNc1cccc(N)c1	1.7	0.2
CC(=O)Nc1cccc(NCC(N)=O)c1 + chlorine, ClCl → CC(=O)Nc1ccc(Cl)c(NCC(N)=O)c1 + hydrogen chloride, Cl	-30.0	-29.3
CC(=O)Nc1cccc(NCC(N)=O)c1 + nitric acid, O[N+](=O)[O-] → CC(=O)Nc1cc(NCC(N)=O)cc([N+](=O)[O-])c1 + water, O	-30.2	-29.5
CC(=O)Nc1cccc(NCC(N)=O)c1 + nitric acid, O[N+](=O)[O-] → CC(=O)Nc1cc(NCC(N)=O)ccc1[N+](=O)[O-] + water, O	-33.8	-32.7
CC(=O)Nc1cccc(NCC(N)=O)c1 + chlorine, ClCl → NC(=O)CNc1cccc(NC(=O)CCl)c1 + hydrogen chloride, Cl	-27.0	-25.6
CC(=O)Nc1cccc(NCC(N)=O)c1 + chlorine, ClCl → CC(=O)Nc1cccc(NC(Cl)C(N)=O)c1 + hydrogen chloride, Cl	-29.8	-29.4
CC(=O)Nc1cccc(NCC(N)=O)c1 + chlorine, ClCl → CC(=O)Nc1cc(Cl)cc(NCC(N)=O)c1 + hydrogen chloride, Cl	-28.7	-27.5
CC(=O)Nc1cccc(NCC(N)=O)c1 + methane, C → CCNc1cccc(NC(C)=O)c1 + formamide, NC=O	9.9	6.9
CC(=O)Nc1cccc(NCC2CC2)c1 + hydrogen, [H][H] → CC(=O)Nc1cccc(NCC(C)C)c1	-37.9	-29.7
CC(=O)Nc1cccc(NCC2CC2)c1 + nitric acid, O[N+](=O)[O-] → CC(=O)Nc1cccc(NCC2CC2)c1[N+](=O)[O-] + water, O	-30.3	-28.1
CC(=O)Nc1cccc(NCC2CC2)c1 + methane, C → ethane, CC + O=CNc1cccc(NCC2CC2)c1	8.5	8.3
CC(=O)Nc1cccc(NCC2CC2)c1 + methane, C → methylcyclopropane, CC1CC1 + CNc1cccc(NC(C)=O)c1	5.0	2.8
CC(=O)Nc1cccc(NCC2CC2)c1 + water, O → acetic acid, CC(=O)O + Nc1cccc(NCC2CC2)c1	2.0	0.6
CC(=O)Nc1cccc(NCC2CC2)c1 + hydrogen, [H][H] → CCCCNc1cccc(NC(C)=O)c1	-35.3	-27.6
CC(=O)Nc1cccc(NCC2CC2)c1 + nitric acid, O[N+](=O)[O-] → CC(=O)Nc1ccc([N+](=O)[O-])c(NCC2CC2)c1 + water, O	-34.4	-32.6
CC(=O)Nc1cccc(NCC2CC2)c1 + chlorine, ClCl → O=C(CCl)Nc1cccc(NCC2CC2)c1 + hydrogen chloride, Cl	-27.3	-25.9
CC(=O)Nc1cccc(NCC=O)c1 + nitric acid, O[N+](=O)[O-] → CC(=O)Nc1cccc(NCC=O)c1[N+](=O)[O-] + water, O	-28.1	-25.8
CC(=O)Nc1cccc(NCC=O)c1 + chlorine, ClCl → CC(=O)Nc1cc(NCC=O)ccc1Cl + hydrogen chloride, Cl	-30.3	-29.6
CC(=O)Nc1cccc(NCC=O)c1 + hydrogen peroxide, OO → CC(=O)Nc1cccc(NCC(=O)O)c1 + water, O	-87.7	-86.4
CC(=O)Nc1cccc(NCC=O)c1 + methane, C → ethane, CC + O=CCNc1cccc(NC=O)c1	8.5	8.4
CC(=O)Nc1cccc(NCC=O)c1 + methane, C → formaldehyde, C=O + CCNc1cccc(NC(C)=O)c1	11.1	9.6
CC(=O)Nc1cccc(NCC=O)c1 + nitric acid, O[N+](=O)[O-] → CC(=O)Nc1ccc([N+](=O)[O-])c(NCC=O)c1 + water, O	-32.5	-30.7
CC(=O)Nc1cccc(NCC=O)c1 + methylamine, CN → CN=CCNc1cccc(NC(C)=O)c1 + water, O	-4.9	-3.5
CC(=O)Nc1cccc(NCC=O)c1 + water, O → CC(=O)Nc1cccc(NCC(O)O)c1	-7.1	4.9
CC(=O)Nc1cccc(NCCN)c1 + methane, C → ethane, CC + NCCNc1cccc(NC=O)c1	9.1	9.0
CC(=O)Nc1cccc(NCCN)c1 + nitric acid, O[N+](=O)[O-] → CC(=O)Nc1ccc([N+](=O)[O-])c(NCCN)c1 + water, O	-32.7	-30.9
CC(=O)Nc1cccc(NCCN)c1 + methane, C → ethylamine, CCN + CNc1cccc(NC(C)=O)c1	6.0	3.6
CC(=O)Nc1cccc(NCCN)c1 + nitric acid, O[N+](=O)[O-] → CC(=O)Nc1cccc(NCCN)c1[N+](=O)[O-] + water, O	-28.5	-26.5
CC(=O)Nc1cccc(NCCN)c1 + water, O → acetic acid, CC(=O)O + NCCNc1cccc(N)c1	1.9	0.5
CC(=O)Nc1cccc(NCCN)c1 + chlorine, ClCl → CC(=O)Nc1cc(Cl)cc(NCCN)c1 + hydrogen chloride, Cl	-29.3	-28.7
CC(=O)Nc1cccc(NCCN)c1 + chlorine, ClCl → CC(=O)Nc1cccc(NC(Cl)CN)c1 + hydrogen chloride, Cl	-33.9	-33.1
CC(=O)Nc1cccc(NCCN)c1 + chlorine, ClCl → CC(=O)Nc1cccc(NCC(N)Cl)c1 + hydrogen chloride, Cl	-35.1	-34.1
CC(=O)Nc1cccc(NCCl)c1 + water, O → CC(=O)Nc1cccc(NCO)c1 + hydrogen chloride, Cl	3.8	4.3
CC(=O)Nc1cccc(NCCl)c1 + chlorine, ClCl → CC(=O)Nc1cccc(NC(Cl)Cl)c1 + hydrogen chloride, Cl	-25.4	-24.9
CC(=O)Nc1cccc(NCCl)c1 + water, O → acetic acid, CC(=O)O + Nc1cccc(NCCl)c1	1.6	0.2
CC(=O)Nc1cccc(NCCl)c1 + methane, C → ethane, CC + O=CNc1cccc(NCCl)c1	8.6	8.5
CC(=O)Nc1cccc(NCCl)c1 + chlorine, ClCl → O=C(CCl)Nc1cccc(NCCl)c1 + hydrogen chloride, Cl	-26.4	-25.2
CC(=O)Nc1cccc(NCCl)c1 + chlorine, ClCl → CC(=O)Nc1cc(NCCl)ccc1Cl + hydrogen chloride, Cl	-30.1	-29.4
CC(=O)Nc1cccc(NCCl)c1 + chlorine, ClCl → CC(=O)Nc1cccc(NCCl)c1Cl + hydrogen chloride, Cl	-29.6	-28.7
CC(=O)Nc1cccc(NCCl)c1 + nitric acid, O[N+](=O)[O-] → CC(=O)Nc1cccc(NCCl)c1[N+](=O)[O-] + water, O	-28.3	-26.1
CC(=O)Nc1cccc(NCN)c1 + chlorine, ClCl → CC(=O)Nc1cccc(NC(N)Cl)c1 + hydrogen chloride, Cl	-34.1	-33.6
CC(=O)Nc1cccc(NCN)c1 + water, O → acetic acid, CC(=O)O + NCNc1cccc(N)c1	1.9	0.5
CC(=O)Nc1cccc(NCN)c1 + chlorine, ClCl → NCNc1cccc(NC(=O)CCl)c1 + hydrogen chloride, Cl	-25.7	-24.8
CC(=O)Nc1cccc(NCN)c1 + nitric acid, O[N+](=O)[O-] → CC(=O)Nc1ccc([N+](=O)[O-])c(NCN)c1 + water, O	-33.8	-32.1
CC(=O)Nc1cccc(NCN)c1 + nitric acid, O[N+](=O)[O-] → CC(=O)Nc1cc(NCN)cc([N+](=O)[O-])c1 + water, O	-31.3	-29.9
CC(=O)Nc1cccc(NCN)c1 + methane, C → ethane, CC + NCNc1cccc(NC=O)c1	9.9	9.3
CC(=O)Nc1cccc(NCN)c1 + chlorine, ClCl → CC(=O)Nc1cccc(NCN)c1Cl + hydrogen chloride, Cl	-30.2	-29.4
CC(=O)Nc1cccc(NCN)c1 + chlorine, ClCl → CC(=O)Nc1cc(Cl)cc(NCN)c1 + hydrogen chloride, Cl	-28.9	-28.5
CC(=O)Nc1cccc(NCO)c1 + methane, C → ethane, CC + O=CNc1cccc(NCO)c1	8.7	8.6
CC(=O)Nc1cccc(NCO)c1 + chlorine, ClCl → CC(=O)Nc1ccc(Cl)c(NCO)c1 + hydrogen chloride, Cl	-30.0	-29.4
CC(=O)Nc1cccc(NCO)c1 + chlorine, ClCl → O=C(CCl)Nc1cccc(NCO)c1 + hydrogen chloride, Cl	-26.5	-25.2
CC(=O)Nc1cccc(NCO)c1 → CC(=O)Nc1cccc(NC=O)c1 + hydrogen, [H][H]	4.5	-4.0
CC(=O)Nc1cccc(NCO)c1 + chlorine, ClCl → CC(=O)Nc1cc(Cl)cc(NCO)c1 + hydrogen chloride, Cl	-29.4	-28.9
CC(=O)Nc1cccc(NCO)c1 + nitric acid, O[N+](=O)[O-] → CC(=O)Nc1cccc(NCO)c1[N+](=O)[O-] + water, O	-28.5	-26.5
CC(=O)Nc1cccc(NCO)c1 + chlorine, ClCl → CC(=O)Nc1cccc(NC(O)Cl)c1 + hydrogen chloride, Cl	-32.3	-31.6
CC(=O)Nc1cccc(NCO)c1 + water, O → acetic acid, CC(=O)O + Nc1cccc(NCO)c1	2.2	0.9